Calculated conformers of C=C[C@@]1(/C=N/O)CCC[C@@H](P(C)C)[C@@H](C(=O)O)[C@@H]1C(C)(C)C (gas phase, atoms numbered as in the SMILES, hydrogens last, from a machine-learned potential, ±0.1 kcal/mol)

| conformer | shape | energy above the lowest (kcal/mol) |
| --- | --- | --- |
| 1 | C1-C2-C3-C4 -180°; C2-C3-C4-N5 6°; C4-N5-O6-H27 180°; C9-C10-P11-C12 -87°; C10-C14-C15-O16 109° | 0.00 |
| 2 | C1-C2-C3-C4 -178°; C2-C3-C4-N5 6°; C4-N5-O6-H27 180°; C9-C10-P11-C12 165°; C10-C14-C15-O16 66° | 2.14 |
| 3 | C1-C2-C3-C4 -22°; C2-C3-C4-N5 107°; C4-N5-O6-H27 179°; C9-C10-P11-C12 -60°; C10-C14-C15-O16 125° | 2.26 |
| 4 | C1-C2-C3-C4 72°; C2-C3-C4-N5 119°; C4-N5-O6-H27 179°; C9-C10-P11-C12 -157°; C10-C14-C15-O16 24° | 3.50 |